# Isomers (computed, gas phase, 298.15 K)

## C9H13F3O (±2 kJ/mol)

| isomer | enthalpy above the lowest of these (kJ/mol) |
| --- | --- |
| CC(C)/C=C(\OC(F)(F)F)C1CC1 | 140 |
| FC(F)(F)[C@@H]1CO[C@H]2CCCC[C@H]21 | 0 |
| CC(C)(C)CC=C=COC(F)(F)F | 173 |
| FC(F)(F)[C@H]1CC[C@H]([C@@H]2CO2)CC1 | 79 |

## C7H15ClO2 (±1.9 kJ/mol)

| isomer | enthalpy above the lowest of these (kJ/mol) |
| --- | --- |
| CC(C)(C)CC(O)(O)CCl | 10 |
| CCC(CCCl)(OC)OC | 108 |
| COC[C@@H](Cl)CCCCO | 110 |
| CC(C)C[C@@H](O)[C@@H](O)CCl | 36 |
| CC(C)(C)C(O)(O)CCCl | 0 |
| COC(Cl)(CC(C)C)OC | 91 |

## C13H12N2O (±3 kJ/mol)

| isomer | enthalpy above the lowest of these (kJ/mol) |
| --- | --- |
| CC(=O)Nc1ncccc1-c1ccccc1 | 10 |
| NC(=O)c1cccnc1Cc1ccccc1 | 9 |
| NC(=O)c1ncccc1Cc1ccccc1 | 0 |

## C12H12N2O (±1 kJ/mol)

| isomer | enthalpy above the lowest of these (kJ/mol) |
| --- | --- |
| C=C[C@@H](C#N)OC/C=C/c1ccncc1 | 0 |
| C=C[C@@H](C#N)OC/C=C\c1ccncc1 | 9 |

## C12H13N5O5 (±1.3 kJ/mol)

| isomer | enthalpy above the lowest of these (kJ/mol) |
| --- | --- |
| NN[C@@H](OC(=O)c1nnon1)[C@@H](O)c1ccc2c(c1)CCO2 | 0 |
| NN[C@@H](OC(=O)c1nnon1)[C@H](O)c1ccc2c(c1)CCO2 | 9 |

## C11H11NO4 (±3 kJ/mol)

| isomer | enthalpy above the lowest of these (kJ/mol) |
| --- | --- |
| CC(=O)OCC(O)(O)c1ccc(C#N)cc1 | 0 |
| COC(=O)C(O)(O)Cc1ccc(C#N)cc1 | 19 |

## C10H10O2 (±0.9 kJ/mol)

| isomer | enthalpy above the lowest of these (kJ/mol) |
| --- | --- |
| O=CCO/C=C\c1ccccc1 | 4 |
| O=CCO/C=C/c1ccccc1 | 0 |

## C7H12BrOP (±0.8 kJ/mol)

| isomer | enthalpy above the lowest of these (kJ/mol) |
| --- | --- |
| C=C[C@@H](Br)O/C=C/P(C)C | 0 |
| C=C[C@@H](Br)O/C=C\P(C)C | 8 |